Reaction enthalpies from bond strengths, computed (gas phase, 298.15 K, bond dissociation enthalpies in kJ/mol, ±2 kJ/mol)

COOCCC(C)=O + methane (C) -> dimethyl ether (COC) + CC(=O)CCO
Broken: O-O in COOCCC(C)=O 164.1, C-H in methane (C) 438.0
Formed: O-C in dimethyl ether (COC) 349.5, O-H in CC(=O)CCO 450.6
ΔH = 602.1 - 800.1 = -198.0 kJ/mol

NCN1CCN(Cl)CC1 + methane (C) -> ethylamine (CCN) + ClN1CCNCC1
Broken: C-N in NCN1CCN(Cl)CC1 323.7, C-H in methane (C) 438.0
Formed: C-C in ethylamine (CCN) 345.1, N-H in ClN1CCNCC1 399.5
ΔH = 761.7 - 744.6 = 17.1 kJ/mol

C#Cc1coc(C#N)n1 + hydrogen fluoride (F) -> C#Cc1coc(F)n1 + hydrogen cyanide (C#N)
Broken: C-C in C#Cc1coc(C#N)n1 555.5, F-H in hydrogen fluoride (F) 570.3
Formed: C-F in C#Cc1coc(F)n1 548.8, C-H in hydrogen cyanide (C#N) 528.3
ΔH = 1125.8 - 1077.1 = 48.7 kJ/mol

CC#CCOCC(C)(C)C + ammonia (N) -> CC(C)(C)COCN + propyne (C#CC)
Broken: C-C in CC#CCOCC(C)(C)C 498.0, N-H in ammonia (N) 448.6
Formed: C-N in CC(C)(C)COCN 367.5, C-H in propyne (C#CC) 558.1
ΔH = 946.6 - 925.6 = 21.0 kJ/mol